## Computed bond strengths of CCC(C)(C)B(O)O (gas phase, 298.15 K, ±0.02 eV)

bond	radicals formed	bond dissociation enthalpy (eV)
C-C	[CH2]C (ethyl radical) + C[C](C)B(O)O	3.363
C-C	CC[C](C)B(O)O + [CH3] (methyl radical)	3.438
C-C	[CH3] (methyl radical) + [CH2]C(C)(C)B(O)O	3.807
C-B	CC[C](C)C + O[B]O	4.198
C-H	C[CH]C(C)(C)B(O)O + [H] (hydrogen atom)	4.226
C-H	[CH2]C(C)(CC)B(O)O + [H] (hydrogen atom)	4.334
C-H	[CH2]CC(C)(C)B(O)O + [H] (hydrogen atom)	4.373
O-H	CCC(C)(C)B([O])O + [H] (hydrogen atom)	4.866
B-O	CCC(C)(C)[B]O + [OH] (hydroxyl radical)	6.456